## Isomers (calculated, gas phase, 298.15 K, from a machine-learned potential, ±0.014 eV)

### C15H18N6OS

{"isomer": "O=C(NC1CCCCC1)c1ccc(S)c(/C=C\\n2cnnn2)n1", "delta_h_relative_to_the_lowest_isomer_listed_ev": 0.014}
{"isomer": "O=C(NC1CCCCC1)c1ccc(S)c(/C=C/n2cnnn2)n1", "delta_h_relative_to_the_lowest_isomer_listed_ev": 0.000}

### C13H18FNO4S2

{"isomer": "CS(=O)(=O)[C@H]1CCCC[C@@H]1NS(=O)(=O)c1ccccc1F", "delta_h_relative_to_the_lowest_isomer_listed_ev": 0.024}
{"isomer": "CS(=O)(=O)[C@H]1CCCC[C@H]1NS(=O)(=O)c1ccccc1F", "delta_h_relative_to_the_lowest_isomer_listed_ev": 0.000}